## Calculated bond dissociation enthalpies (gas phase, 298.15 K, ±2 kJ/mol)

### Cc1ccc(C(O)C=CC(=O)C2CCC2)cc1

{"bond": "C-C", "radicals_formed": "methyl radical ([CH3]) + O=C(C=CC(O)c1cc[c]cc1)C1CCC1", "bond_dissociation_enthalpy_kj_per_mol": 434}
{"bond": "C-C", "radicals_formed": "Cc1cc[c]cc1 + O=C(C=C[CH]O)C1CCC1", "bond_dissociation_enthalpy_kj_per_mol": 298}
{"bond": "C-O", "radicals_formed": "Cc1ccc([CH]C=CC(=O)C2CCC2)cc1 + hydroxyl radical ([OH])", "bond_dissociation_enthalpy_kj_per_mol": 309}
{"bond": "C-C", "radicals_formed": "Cc1ccc([CH]O)cc1 + [CH]=CC(=O)C1CCC1", "bond_dissociation_enthalpy_kj_per_mol": 360}
{"bond": "C-C", "radicals_formed": "[CH]=CC(O)c1ccc(C)cc1 + O=[C]C1CCC1", "bond_dissociation_enthalpy_kj_per_mol": 406}
{"bond": "C-C", "radicals_formed": "Cc1ccc(C(O)C=C[C]=O)cc1 + [CH]1CCC1", "bond_dissociation_enthalpy_kj_per_mol": 353}
{"bond": "C-H", "radicals_formed": "[CH2]c1ccc(C(O)C=CC(=O)C2CCC2)cc1 + hydrogen atom ([H])", "bond_dissociation_enthalpy_kj_per_mol": 374}
{"bond": "C-H", "radicals_formed": "Cc1[c]cc(C(O)C=CC(=O)C2CCC2)cc1 + hydrogen atom ([H])", "bond_dissociation_enthalpy_kj_per_mol": 471}
{"bond": "C-H", "radicals_formed": "Cc1c[c]c(C(O)C=CC(=O)C2CCC2)cc1 + hydrogen atom ([H])", "bond_dissociation_enthalpy_kj_per_mol": 471}
{"bond": "C-H", "radicals_formed": "Cc1ccc([C](O)C=CC(=O)C2CCC2)cc1 + hydrogen atom ([H])", "bond_dissociation_enthalpy_kj_per_mol": 262}
{"bond": "O-H", "radicals_formed": "Cc1ccc(C([O])C=CC(=O)C2CCC2)cc1 + hydrogen atom ([H])", "bond_dissociation_enthalpy_kj_per_mol": 447}
{"bond": "C-H", "radicals_formed": "Cc1ccc(C(O)[C]=CC(=O)C2CCC2)cc1 + hydrogen atom ([H])", "bond_dissociation_enthalpy_kj_per_mol": 450}
{"bond": "C-H", "radicals_formed": "Cc1ccc(C(O)C=[C]C(=O)C2CCC2)cc1 + hydrogen atom ([H])", "bond_dissociation_enthalpy_kj_per_mol": 449}
{"bond": "C-H", "radicals_formed": "Cc1ccc(C(O)C=CC(=O)[C]2CCC2)cc1 + hydrogen atom ([H])", "bond_dissociation_enthalpy_kj_per_mol": 376}
{"bond": "C-H", "radicals_formed": "Cc1ccc(C(O)C=CC(=O)C2[CH]CC2)cc1 + hydrogen atom ([H])", "bond_dissociation_enthalpy_kj_per_mol": 420}
{"bond": "C-H", "radicals_formed": "Cc1ccc(C(O)C=CC(=O)C2C[CH]C2)cc1 + hydrogen atom ([H])", "bond_dissociation_enthalpy_kj_per_mol": 418}

### O=[N+]([O-])c1cc(Cl)on1

{"bond": "C-Cl", "radicals_formed": "O=[N+]([O-])c1c[c]on1 + chlorine atom ([Cl])", "bond_dissociation_enthalpy_kj_per_mol": 417}
{"bond": "C-H", "radicals_formed": "O=[N+]([O-])c1[c]c(Cl)on1 + hydrogen atom ([H])", "bond_dissociation_enthalpy_kj_per_mol": 522}
{"bond": "C-N", "radicals_formed": "O=[N+][O-] + Clc1c[c]no1", "bond_dissociation_enthalpy_kj_per_mol": 283}